Calculated reaction thermochemistry (gas phase, 298.15 K, from a machine-learned potential, ±0.5 kcal/mol):

{"reaction": "C=CCC(C)C1CC1 + ClCl = C=CCC(C)(Cl)C1CC1 + Cl", "type": "chlorination of a saturated carbon", "heat_of_reaction_kcal_per_mol": -32.8, "delta_g_kcal_per_mol": -31.5}
{"reaction": "C=CCC(C)C1CC1 + [H][H] = C=CCC(C)CCC", "type": "opening of the three-membered ring with hydrogen", "heat_of_reaction_kcal_per_mol": -35.2, "delta_g_kcal_per_mol": -27.7}
{"reaction": "C=CCC(C)C=C + Cl = C=CCC(C)C(C)Cl", "type": "addition of hydrogen chloride to the C=C bond", "heat_of_reaction_kcal_per_mol": -17.3, "delta_g_kcal_per_mol": -6.1}
{"reaction": "C=CCC(C)C=C + ClCl = C=CCC(C=C)CCl + Cl", "type": "chlorination of a saturated carbon", "heat_of_reaction_kcal_per_mol": -28.8, "delta_g_kcal_per_mol": -28.1}